## Heats of reaction (calculated, isolated molecules, 298.15 K, ±0.7 kcal/mol)

reaction,ΔH (kcal/mol),ΔG (kcal/mol),log10 K
O=[N+]([O-])CCCC[N+](=O)[O-] + chlorine (ClCl) ⇌ O=[N+]([O-])CCCC(Cl)[N+](=O)[O-] + hydrogen chloride (Cl),-23.9,-24.1,17.6
O=[N+]([O-])CCCC[N+](=O)[O-] + 3 hydrogen ([H][H]) ⇌ NCCCC[N+](=O)[O-] + 2 water (O),-102.8,-100.1,73.4
O=[N+]([O-])CCCC[N+](=O)[O-] + chlorine (ClCl) ⇌ O=[N+]([O-])CCC(Cl)C[N+](=O)[O-] + hydrogen chloride (Cl),-26.2,-26.2,19.2
O=[N+]([O-])CCCC[N+](=O)[O-] + methane (C) ⇌ CCC[N+](=O)[O-] + CC[N+](=O)[O-],2.9,-0.5,0.4
CC(=O)OCNC(=O)OCCc1ccccc1 + nitric acid (O[N+](=O)[O-]) ⇌ CC(=O)OCNC(=O)OCCc1ccccc1[N+](=O)[O-] + water (O),-27.4,-26.0,19.1
CC(=O)OCNC(=O)OCCc1ccccc1 + water (O) ⇌ CC(=O)OCN + O=C(O)OCCc1ccccc1,8.4,4.8,-3.5
CC(=O)OCNC(=O)OCCc1ccccc1 + methane (C) ⇌ ethane (CC) + O=COCNC(=O)OCCc1ccccc1,10.9,9.6,-7.1
CC(=O)OCNC(=O)OCCc1ccccc1 + chlorine (ClCl) ⇌ CC(=O)OCNC(=O)OCC(Cl)c1ccccc1 + hydrogen chloride (Cl),-27.2,-26.9,19.7
O=C(O)CC(=O)C(=O)c1ccc([N+](=O)[O-])cc1 + methylamine (CN) ⇌ CN=C(CC(=O)O)C(=O)c1ccc([N+](=O)[O-])cc1 + water (O),-4.3,-3.4,2.5
O=C(O)CC(=O)C(=O)c1ccc([N+](=O)[O-])cc1 + chlorine (ClCl) ⇌ O=C(O)CC(=O)C(=O)c1ccc([N+](=O)[O-])cc1Cl + hydrogen chloride (Cl),-24.1,-23.4,17.2
O=C(O)CC(=O)C(=O)c1ccc([N+](=O)[O-])cc1 + methane (C) ⇌ CC(=O)c1ccc([N+](=O)[O-])cc1 + O=CCC(=O)O,4.0,0.5,-0.4
O=C(O)CC(=O)C(=O)c1ccc([N+](=O)[O-])cc1 + methanol (CO) ⇌ COC(O)(C(=O)CC(=O)O)c1ccc([N+](=O)[O-])cc1,-11.2,2.1,-1.6
FC(F)C=CC=Cc1ccncc1 + chlorine (ClCl) ⇌ FC(F)C=CC=Cc1ccnc(Cl)c1 + hydrogen chloride (Cl),-30.7,-29.9,21.9
FC(F)C=CC=Cc1ccncc1 + hydrogen chloride (Cl) ⇌ FC(F)C=CCC(Cl)c1ccncc1,-7.1,4.0,-2.9
FC(F)C=CC=Cc1ccncc1 + nitric acid (O[N+](=O)[O-]) ⇌ O=[N+]([O-])c1cnccc1C=CC=CC(F)F + water (O),-24.3,-22.4,16.4
FC(F)C=CC=Cc1ccncc1 + chlorine (ClCl) ⇌ FC(F)C=CC=Cc1ccncc1Cl + hydrogen chloride (Cl),-28.1,-27.3,20.0
CC(=O)OCCCS(C)(=O)=O + water (O) ⇌ acetic acid (CC(=O)O) + CS(=O)(=O)CCCO,2.2,0.8,-0.6
CC(=O)OCCCS(C)(=O)=O + methane (C) ⇌ ethyl acetate (CCOC(C)=O) + CCS(C)(=O)=O,2.2,-1.3,0.9
CC(=O)OCCCS(C)(=O)=O + chlorine (ClCl) ⇌ CC(=O)OC(Cl)CCS(C)(=O)=O + hydrogen chloride (Cl),-30.5,-30.3,22.2
CC(=O)OCCCS(C)(=O)=O + chlorine (ClCl) ⇌ CC(=O)OCCC(Cl)S(C)(=O)=O + hydrogen chloride (Cl),-25.8,-25.7,18.8
CC1CCN(F)CC1 + chlorine (ClCl) ⇌ CC1CCN(F)C(Cl)C1 + hydrogen chloride (Cl),-28.1,-27.4,20.1
CC1CCN(F)CC1 + chlorine (ClCl) ⇌ CC1CCN(F)CC1Cl + hydrogen chloride (Cl),-30.2,-29.6,21.7
COC(=O)CSCCl + methane (C) ⇌ CCSCCl + methyl formate (COC=O),7.7,5.3,-3.9
COC(=O)CSCCl + methane (C) ⇌ methyl acetate (COC(C)=O) + CSCCl,1.2,-2.0,1.5
COC(=O)CSCCl + hydrogen peroxide (OO) ⇌ COC(=O)CS(=O)CCl + water (O),-49.6,-48.0,35.2
COC(=O)CSCCl + water (O) ⇌ methanol (CO) + O=C(O)CSCCl,5.3,4.0,-2.9